Effects of one substituent, calculated (isolated molecules, 298.15 K, machine-learned potential, ±2 kJ/mol):

Bond dissociation enthalpy

| substituent | molecule | product | bond dissociation enthalpy (kJ/mol) |
| --- | --- | --- | --- |
| 4-aminophenyl | Nc1ccc(CC(=O)C(=O)CF)cc1 | [CH2]c1ccc(N)cc1 + O=[C]C(=O)CF | 297 |
| cyclobutyl | O=C(CF)C(=O)CC1CCC1 | O=[C]C(=O)CF + [CH2]C1CCC1 | 347 |
| benzyl | O=C(CF)C(=O)CCc1ccccc1 | O=[C]C(=O)CF + [CH2]Cc1ccccc1 | 352 |
| H | CC(=O)C(=O)CF | [CH3] + O=[C]C(=O)CF | 352 |
| methoxymethyl | COCCC(=O)C(=O)CF | [CH2]COC + O=[C]C(=O)CF | 353 |
| aminomethyl | NCCC(=O)C(=O)CF | [CH2]CN + O=[C]C(=O)CF | 356 |

| substituent | molecule | product | bond dissociation enthalpy (kJ/mol) |
| --- | --- | --- | --- |
| dimethylamino | CC(C)CC(=O)OCN(C)C | [CH2]C(C)C + CN(C)CO[C]=O | 386 |
| amino | CC(C)CC(=O)OCN | [CH2]C(C)C + NCO[C]=O | 387 |
| ethyl | CCCOC(=O)CC(C)C | CCCO[C]=O + [CH2]C(C)C | 392 |
| tert-butyl | CC(C)CC(=O)OCC(C)(C)C | [CH2]C(C)C + CC(C)(C)CO[C]=O | 392 |
| aminomethyl | CC(C)CC(=O)OCCN | [CH2]C(C)C + NCCO[C]=O | 392 |
| H | COC(=O)CC(C)C | CO[C]=O + [CH2]C(C)C | 394 |
| mercapto | CC(C)CC(=O)OCS | [CH2]C(C)C + O=[C]OCS | 397 |
| formyl | CC(C)CC(=O)OCC=O | [CH2]C(C)C + O=[C]OCC=O | 402 |

Deprotonation enthalpy

| substituent | molecule | product | deprotonation enthalpy (kJ/mol) |
| --- | --- | --- | --- |
| bromo | CS(=O)(=O)C[SiH2]Br | CS(=O)(=O)[CH-][SiH2]Br | 1419 |
| acetyl | CC(=O)[SiH2]CS(C)(=O)=O | CC(=O)[SiH2][CH-]S(C)(=O)=O | 1447 |
| hydroxymethyl | CS(=O)(=O)C[SiH2]CO | CS(=O)(=O)[CH-][SiH2]CO | 1448 |
| phenyl | CS(=O)(=O)C[SiH2]c1ccccc1 | CS(=O)(=O)[CH-][SiH2]c1ccccc1 | 1458 |
| tert-butyl | CC(C)(C)[SiH2]CS(C)(=O)=O | CC(C)(C)[SiH2][CH-]S(C)(=O)=O | 1462 |
| H | CS(=O)(=O)C[SiH3] | CS(=O)(=O)[CH-][SiH3] | 1467 |